## Vibrations, calculated (isolated molecules, harmonic)

### C[C@@H]1CC[C@H]([C@@H](C)NO)[C@@H]2CCCC[C@H]2C1, C14H27NO

Frequencies (harmonic, cm-1): 40, 64, 82, 100, 134, 144, 166, 178, 222, 232, 263, 270, 291, 303, 315, 331, 338, 350, 371, 405, 446, 450, 471, 484, 505, 568, 610, 626, 776, 806, 822, 837, 860, 863, 880, 902, 924, 936, 944, 959, 970, 982, 999, 1012, 1047, 1057, 1077, 1084, 1090, 1103, 1114, 1122, 1130, 1145, 1150, 1169, 1202, 1214, 1220, 1238, 1253, 1275, 1279, 1295, 1304, 1320, 1324, 1331, 1338, 1346, 1354, 1363, 1369, 1374, 1382, 1384, 1393, 1397, 1398, 1404, 1405, 1410, 1412, 1419, 1483, 1485, 1488, 1491, 1491, 1494, 1498, 1504, 1506, 1506, 1519, 1521, 2999, 3002, 3005, 3009, 3011, 3016, 3019, 3022, 3024, 3028, 3028, 3030, 3042, 3050, 3058, 3061, 3066, 3068, 3074, 3097, 3097, 3103, 3106, 3118, 3140, 3442, 3839
Zero-point energy: 250.8 kcal/mol
Entropy at 298.15 K (vibrations below 60 cm^-1 counted as 60): 532.6 J/(mol K)
Rotational constants (GHz): 0.585, 0.433, 0.284

### CC(=O)Oc1cscc1C#N, C7H5NO2S

Frequencies (harmonic, cm-1): 33, 69, 86, 103, 146, 189, 292, 329, 334, 435, 488, 516, 533, 592, 594, 670, 674, 756, 806, 824, 886, 909, 924, 1030, 1071, 1130, 1182, 1212, 1252, 1411, 1429, 1480, 1487, 1490, 1580, 1823, 2285, 3068, 3146, 3186, 3262, 3308
Zero-point energy: 67.2 kcal/mol
Entropy at 298.15 K (vibrations below 60 cm^-1 counted as 60): 429.2 J/(mol K)
Rotational constants (GHz): 1.326, 0.794, 0.499

### O=S(=O)(c1ccc2c(c1)CCC2)[C@@H]1CCCCS1, C14H18O2S2

Frequencies (harmonic, cm-1): 29, 35, 48, 110, 125, 151, 164, 176, 205, 227, 260, 271, 284, 328, 339, 360, 382, 416, 435, 457, 487, 527, 542, 571, 615, 624, 674, 690, 717, 724, 753, 766, 828, 839, 840, 874, 881, 910, 912, 920, 930, 953, 977, 986, 1021, 1049, 1066, 1076, 1092, 1116, 1124, 1139, 1155, 1165, 1172, 1186, 1209, 1232, 1237, 1254, 1259, 1290, 1293, 1304, 1306, 1324, 1337, 1346, 1352, 1365, 1378, 1391, 1405, 1447, 1472, 1479, 1486, 1487, 1489, 1502, 1509, 1513, 1621, 1651, 3029, 3031, 3033, 3041, 3049, 3057, 3062, 3073, 3077, 3094, 3100, 3100, 3102, 3120, 3123, 3185, 3203, 3204
Zero-point energy: 187.7 kcal/mol
Entropy at 298.15 K (vibrations below 60 cm^-1 counted as 60): 533.1 J/(mol K)
Rotational constants (GHz): 0.770, 0.215, 0.191

### Cc1ncnc(F)c1OCCOc1cnccc1Sc1nnno1, C13H11FN6O3S

Frequencies (harmonic, cm-1): 19, 28, 31, 45, 52, 66, 77, 88, 109, 117, 124, 179, 208, 230, 243, 252, 259, 273, 298, 309, 342, 382, 417, 455, 484, 502, 512, 528, 542, 563, 585, 599, 625, 637, 653, 671, 698, 711, 722, 750, 798, 826, 841, 862, 909, 924, 966, 970, 978, 978, 979, 1024, 1051, 1063, 1067, 1072, 1088, 1103, 1112, 1136, 1212, 1215, 1251, 1253, 1268, 1285, 1291, 1308, 1322, 1332, 1336, 1400, 1413, 1427, 1432, 1447, 1462, 1478, 1480, 1492, 1492, 1496, 1502, 1522, 1604, 1606, 1617, 1643, 3027, 3044, 3048, 3090, 3123, 3128, 3157, 3188, 3194, 3200, 3210
Zero-point energy: 154.6 kcal/mol
Entropy at 298.15 K (vibrations below 60 cm^-1 counted as 60): 632.8 J/(mol K)
Rotational constants (GHz): 0.313, 0.228, 0.188

### CC(=O)Oc1cccc(CCl)c1, C9H9ClO2

Frequencies (harmonic, cm-1): 18, 31, 60, 88, 93, 118, 261, 280, 291, 332, 432, 453, 531, 537, 589, 601, 675, 704, 738, 773, 810, 882, 910, 917, 937, 976, 991, 1021, 1035, 1071, 1104, 1171, 1178, 1184, 1250, 1277, 1303, 1321, 1343, 1410, 1480, 1482, 1487, 1498, 1529, 1644, 1659, 1823, 3068, 3100, 3143, 3164, 3184, 3185, 3201, 3205, 3215
Zero-point energy: 101.2 kcal/mol
Entropy at 298.15 K (vibrations below 60 cm^-1 counted as 60): 457.6 J/(mol K)
Rotational constants (GHz): 1.456, 0.425, 0.363

### FC(F)(F)[C@@H]1CCN(c2ccccc2)C1, C11H12F3N

Frequencies (harmonic, cm-1): 33, 57, 86, 90, 126, 197, 207, 244, 260, 294, 396, 408, 420, 476, 498, 520, 582, 597, 625, 658, 700, 705, 762, 796, 827, 854, 884, 907, 970, 974, 979, 992, 1006, 1008, 1021, 1056, 1102, 1109, 1135, 1171, 1174, 1195, 1209, 1212, 1225, 1258, 1271, 1307, 1316, 1322, 1354, 1368, 1372, 1380, 1410, 1442, 1493, 1502, 1531, 1538, 1547, 1625, 1656, 2966, 3023, 3057, 3072, 3083, 3087, 3140, 3180, 3186, 3202, 3208, 3213
Zero-point energy: 135.6 kcal/mol
Entropy at 298.15 K (vibrations below 60 cm^-1 counted as 60): 470.6 J/(mol K)
Rotational constants (GHz): 1.689, 0.276, 0.249